Computed conformers of CP(C)/C=C/[C@@H]1CSCCO[C@@H]1CN (isolated molecules, atoms numbered as in the SMILES, hydrogens last, ±0.4 kJ/mol)

| conformer | shape | energy above the lowest (kJ/mol) |
| --- | --- | --- |
| 1 | C1-P2-C4-C5 128°; C4-C5-C6-C7 -112°; O11-C12-C13-N14 63°; C12-C13-N14-H33 61° | 0.00 |
| 2 | C1-P2-C4-C5 126°; C4-C5-C6-C7 -113°; O11-C12-C13-N14 63°; C12-C13-N14-H33 -57° | 0.05 |
| 3 | C1-P2-C4-C5 -133°; C4-C5-C6-C7 -111°; O11-C12-C13-N14 -179°; C12-C13-N14-H33 64° | 2.54 |
| 4 | C1-P2-C4-C5 127°; C4-C5-C6-C7 -117°; O11-C12-C13-N14 178°; C12-C13-N14-H33 168° | 4.14 |
| 5 | C1-P2-C4-C5 -51°; C4-C5-C6-C7 -111°; O11-C12-C13-N14 -179°; C12-C13-N14-H33 80° | 12.08 |